## Conformers, calculated (gas phase, atoms numbered as in the SMILES, hydrogens last, machine-learned potential, ±0.004 eV)

### CCO/C=C/CF

conformer	shape	ΔE (eV)
1	C1-C2-O3-C4 -180°; C2-O3-C4-C5 -1°; C4-C5-C6-F7 -112°	0.000
2	C1-C2-O3-C4 -79°; C2-O3-C4-C5 -2°; C4-C5-C6-F7 -112°	0.053
3	C1-C2-O3-C4 -180°; C2-O3-C4-C5 0°; C4-C5-C6-F7 -1°	0.079
4	C1-C2-O3-C4 -179°; C2-O3-C4-C5 -171°; C4-C5-C6-F7 -110°	0.095
5	C1-C2-O3-C4 77°; C2-O3-C4-C5 -164°; C4-C5-C6-F7 -112°	0.102

### CCO/C=C\CF

conformer	shape	ΔE (eV)
1	C1-C2-O3-C4 -177°; C2-O3-C4-C5 -166°; C4-C5-C6-F7 125°	0.000
2	C1-C2-O3-C4 -75°; C2-O3-C4-C5 160°; C4-C5-C6-F7 -125°	0.006
3	C1-C2-O3-C4 -78°; C2-O3-C4-C5 169°; C4-C5-C6-F7 116°	0.018
4	C1-C2-O3-C4 -166°; C2-O3-C4-C5 -5°; C4-C5-C6-F7 85°	0.103

### CCO/C=C/CN

conformer	shape	ΔE (eV)
1	C1-C2-O3-C4 -180°; C2-O3-C4-C5 -1°; C4-C5-C6-N7 -122°; C5-C6-N7-H17 -178°	0.000
2	C1-C2-O3-C4 -80°; C2-O3-C4-C5 -2°; C4-C5-C6-N7 -120°; C5-C6-N7-H17 65°	0.056
3	C1-C2-O3-C4 -80°; C2-O3-C4-C5 -1°; C4-C5-C6-N7 -116°; C5-C6-N7-H17 52°	0.070
4	C1-C2-O3-C4 80°; C2-O3-C4-C5 1°; C4-C5-C6-N7 -114°; C5-C6-N7-H17 53°	0.071
5	C1-C2-O3-C4 -179°; C2-O3-C4-C5 -1°; C4-C5-C6-N7 -112°; C5-C6-N7-H17 -53°	0.071

### CCO/C=C\CN

conformer	shape	ΔE (eV)
1	C1-C2-O3-C4 -178°; C2-O3-C4-C5 -170°; C4-C5-C6-N7 129°; C5-C6-N7-H17 178°	0.000
2	C1-C2-O3-C4 -75°; C2-O3-C4-C5 161°; C4-C5-C6-N7 -128°; C5-C6-N7-H17 -179°	0.009
3	C1-C2-O3-C4 75°; C2-O3-C4-C5 -161°; C4-C5-C6-N7 118°; C5-C6-N7-H17 60°	0.012
4	C1-C2-O3-C4 -76°; C2-O3-C4-C5 166°; C4-C5-C6-N7 122°; C5-C6-N7-H17 179°	0.015
5	C1-C2-O3-C4 -76°; C2-O3-C4-C5 155°; C4-C5-C6-N7 -133°; C5-C6-N7-H17 -62°	0.063

### CCO/C=C\CO

conformer	shape	ΔE (eV)
1	C1-C2-O3-C4 -176°; C2-O3-C4-C5 -174°; C4-C5-C6-O7 -119°; C5-C6-O7-H17 55°	0.000
2	C1-C2-O3-C4 76°; C2-O3-C4-C5 -162°; C4-C5-C6-O7 123°; C5-C6-O7-H17 -56°	0.007
3	C1-C2-O3-C4 76°; C2-O3-C4-C5 -157°; C4-C5-C6-O7 39°; C5-C6-O7-H17 -47°	0.008
4	C1-C2-O3-C4 -76°; C2-O3-C4-C5 162°; C4-C5-C6-O7 116°; C5-C6-O7-H17 -55°	0.010
5	C1-C2-O3-C4 177°; C2-O3-C4-C5 162°; C4-C5-C6-O7 -131°; C5-C6-O7-H17 -173°	0.047

### CCO/C=C/COC

conformer	shape	ΔE (eV)
1	C1-C2-O3-C4 -180°; C2-O3-C4-C5 -1°; C4-C5-C6-O7 -116°; C5-C6-O7-C8 70°	0.000
2	C1-C2-O3-C4 180°; C2-O3-C4-C5 -1°; C4-C5-C6-O7 -116°; C5-C6-O7-C8 -177°	0.015
3	C1-C2-O3-C4 -79°; C2-O3-C4-C5 -3°; C4-C5-C6-O7 -117°; C5-C6-O7-C8 70°	0.053
4	C1-C2-O3-C4 179°; C2-O3-C4-C5 0°; C4-C5-C6-O7 -1°; C5-C6-O7-C8 180°	0.056
5	C1-C2-O3-C4 81°; C2-O3-C4-C5 0°; C4-C5-C6-O7 -116°; C5-C6-O7-C8 71°	0.061